## Calculated conformers (isolated molecules, atoms numbered as in the SMILES, hydrogens last, from a machine-learned potential, ±0.004 eV)

### CC(C)OCC[C@H]1CS[C@H]2OCC[C@@H]2[C@@H](C)[C@@H]1C(=O)n1cnnn1

conformer	shape	energy above the lowest (eV)
1	C1-C2-O4-C5 73°; C2-O4-C5-C6 173°; O4-C5-C6-C7 -69°; C5-C6-C7-C8 -61°; C15-C17-C18-O19 -91°	0.000
2	C1-C2-O4-C5 83°; C2-O4-C5-C6 89°; O4-C5-C6-C7 76°; C5-C6-C7-C8 173°; C15-C17-C18-O19 -91°	0.014
3	C1-C2-O4-C5 171°; C2-O4-C5-C6 -171°; O4-C5-C6-C7 78°; C5-C6-C7-C8 -57°; C15-C17-C18-O19 -81°	0.045
4	C1-C2-O4-C5 77°; C2-O4-C5-C6 177°; O4-C5-C6-C7 -59°; C5-C6-C7-C8 87°; C15-C17-C18-O19 -88°	0.073
5	C1-C2-O4-C5 -81°; C2-O4-C5-C6 -84°; O4-C5-C6-C7 -75°; C5-C6-C7-C8 65°; C15-C17-C18-O19 117°	0.122

### CC(C)OCC[C@H]1CS[C@@H]2OCC[C@H]2[C@H](C)[C@H]1C(=O)n1cnnn1

conformer	shape	energy above the lowest (eV)
1	C1-C2-O4-C5 62°; C2-O4-C5-C6 155°; O4-C5-C6-C7 45°; C5-C6-C7-C8 -85°; C15-C17-C18-O19 74°	0.000
2	C1-C2-O4-C5 158°; C2-O4-C5-C6 -75°; O4-C5-C6-C7 -38°; C5-C6-C7-C8 164°; C15-C17-C18-O19 28°	0.008
3	C1-C2-O4-C5 160°; C2-O4-C5-C6 180°; O4-C5-C6-C7 -61°; C5-C6-C7-C8 89°; C15-C17-C18-O19 105°	0.066
4	C1-C2-O4-C5 70°; C2-O4-C5-C6 -108°; O4-C5-C6-C7 -84°; C5-C6-C7-C8 -61°; C15-C17-C18-O19 75°	0.068
5	C1-C2-O4-C5 81°; C2-O4-C5-C6 89°; O4-C5-C6-C7 62°; C5-C6-C7-C8 -84°; C15-C17-C18-O19 95°	0.095

### CC(C)OCCOCOB(OCCO)n1nnnc1C#N

conformer	shape	energy above the lowest (eV)
1	C1-C2-O4-C5 177°; C2-O4-C5-C6 168°; O4-C5-C6-O7 -77°; C5-C6-O7-C8 135°; C6-O7-C8-O9 -73°	0.000
2	C1-C2-O4-C5 -67°; C2-O4-C5-C6 -165°; O4-C5-C6-O7 -174°; C5-C6-O7-C8 -174°; C6-O7-C8-O9 -74°; hydrogen bond O14-H···N21 2.23 Å	0.033
3	C1-C2-O4-C5 -71°; C2-O4-C5-C6 -173°; O4-C5-C6-O7 72°; C5-C6-O7-C8 -148°; C6-O7-C8-O9 71°	0.151
4	C1-C2-O4-C5 -157°; C2-O4-C5-C6 175°; O4-C5-C6-O7 -70°; C5-C6-O7-C8 84°; C6-O7-C8-O9 76°	0.214
5	C1-C2-O4-C5 69°; C2-O4-C5-C6 -112°; O4-C5-C6-O7 -173°; C5-C6-O7-C8 -174°; C6-O7-C8-O9 160°	0.253

### CC(C)OCCc1c[nH]nn1

conformer	shape	energy above the lowest (eV)
1	C1-C2-O4-C5 69°; C2-O4-C5-C6 165°; O4-C5-C6-C7 -65°; C5-C6-C7-C8 67°	0.000
2	C1-C2-O4-C5 165°; C2-O4-C5-C6 -176°; O4-C5-C6-C7 -66°; C5-C6-C7-C8 53°	0.004
3	C1-C2-O4-C5 -161°; C2-O4-C5-C6 109°; O4-C5-C6-C7 -62°; C5-C6-C7-C8 103°	0.041
4	C1-C2-O4-C5 72°; C2-O4-C5-C6 174°; O4-C5-C6-C7 180°; C5-C6-C7-C8 113°	0.041

### CC(C)OCCc1cncnc1Sc1ccccc1

conformer	shape	energy above the lowest (eV)
1	C1-C2-O4-C5 80°; C2-O4-C5-C6 -169°; O4-C5-C6-C7 66°; C5-C6-C7-C8 -93°; N11-C12-S13-C14 -3°	0.000
2	C1-C2-O4-C5 161°; C2-O4-C5-C6 -113°; O4-C5-C6-C7 61°; C5-C6-C7-C8 -95°; N11-C12-S13-C14 -3°	0.017
3	C1-C2-O4-C5 70°; C2-O4-C5-C6 164°; O4-C5-C6-C7 -62°; C5-C6-C7-C8 -86°; N11-C12-S13-C14 -15°	0.058
4	C1-C2-O4-C5 68°; C2-O4-C5-C6 169°; O4-C5-C6-C7 179°; C5-C6-C7-C8 0°; N11-C12-S13-C14 0°	0.084
5	C1-C2-O4-C5 178°; C2-O4-C5-C6 -64°; O4-C5-C6-C7 -173°; C5-C6-C7-C8 -95°; N11-C12-S13-C14 0°	0.101

### CC(C)OC[P@](C)[C@H]1CC[C@H](CN(C)C)CN1C(C)C

conformer	shape	energy above the lowest (eV)
1	C1-C2-O4-C5 -168°; C2-O4-C5-P6 169°; O4-C5-P6-C7 -83°; C5-P6-C8-C9 42°; C10-C11-C12-N13 54°; P6 on C8 equatorial; C12 on C11 equatorial; C18 on N17 equatorial	0.000
2	C1-C2-O4-C5 -166°; C2-O4-C5-P6 168°; O4-C5-P6-C7 165°; C5-P6-C8-C9 38°; C10-C11-C12-N13 110°; P6 on C8 equatorial; C12 on C11 equatorial; C18 on N17 equatorial	0.070
3	C1-C2-O4-C5 67°; C2-O4-C5-P6 -176°; O4-C5-P6-C7 49°; C5-P6-C8-C9 169°; C10-C11-C12-N13 -175°; P6 on C8 axial; C12 on C11 axial; C18 on N17 axial	0.077
4	C1-C2-O4-C5 -167°; C2-O4-C5-P6 170°; O4-C5-P6-C7 49°; C5-P6-C8-C9 171°; C10-C11-C12-N13 173°	0.116
5	C1-C2-O4-C5 -166°; C2-O4-C5-P6 171°; O4-C5-P6-C7 174°; C5-P6-C8-C9 65°; C10-C11-C12-N13 -173°	0.132